Conformers (calculated, isolated molecules, atoms numbered as in the SMILES, hydrogens last, from a machine-learned potential, ±0.4 kJ/mol)

COC(=O)c1ccc(-c2ccc(C#N)cc2)s1:

conformer	shape	energy above the lowest (kJ/mol)
1	C1-O2-C3-O4 0°; O2-C3-C5-C6 179°; C7-C8-C9-C10 153°	0.0
2	C1-O2-C3-O4 0°; O2-C3-C5-C6 0°; C7-C8-C9-C10 -27°	0.8

COC(=O)c1ccc(Br)s1:

conformer	shape	energy above the lowest (kJ/mol)
1	C1-O2-C3-O4 0°; O2-C3-C5-C6 -180°	0.0
2	C1-O2-C3-O4 0°; O2-C3-C5-C6 0°	1.1

COC(=O)c1ccc(C(=O)O)s1:

conformer	shape	energy above the lowest (kJ/mol)
1	C1-O2-C3-O4 0°; O2-C3-C5-C6 -180°; C7-C8-C9-O10 0°; C8-C9-O11-H18 -180°	0.0
2	C1-O2-C3-O4 0°; O2-C3-C5-C6 180°; C7-C8-C9-O10 -180°; C8-C9-O11-H18 180°	0.0
3	C1-O2-C3-O4 -1°; O2-C3-C5-C6 0°; C7-C8-C9-O10 0°; C8-C9-O11-H18 -180°	1.1
4	C1-O2-C3-O4 0°; O2-C3-C5-C6 0°; C7-C8-C9-O10 -180°; C8-C9-O11-H18 -180°	1.6